Enthalpies of isomers (calculated, gas phase, 298.15 K)

**C6H6F3NO (±0.9 kJ/mol)**

isomer: enthalpy above the lowest of these (kJ/mol)
CC(=O)/C=C\C=N/C(F)(F)F: 24
CC(=O)/C=C\C=N\C(F)(F)F: 6
CC(=O)/C=C/C=N/C(F)(F)F: 0
CC(=O)/C=C/C=N\C(F)(F)F: 12

**C10H11NS (±0.9 kJ/mol)**

C=CCS/C=C\c1ccncc1: 2
C=CCS/C=C/c1ccncc1: 0

**C7H10O4 (±0.9 kJ/mol)**

CC(=O)C/C=C(/O)CC(=O)O: 11
CC(=O)C/C=C(\O)CC(=O)O: 0

**C9H11N5O3 (±3 kJ/mol)**

C=C[C@H]1CO[C@H]([N+](=O)[O-])[C@@H]1/C=C\c1nn[nH]n1: 197
O/N=C/c1cnnnc1/N=C/[C@H]1CCOCO1: 146
COc1cnc2nnc(NO)nc2c1CCO: 0
CNCc1cc(OCCC#N)nnc1[N+](=O)[O-]: 152
CCO/C(=C\c1nnno1)c1nc(CN)co1: 22